Conformers (calculated, isolated molecules, atoms numbered as in the SMILES, hydrogens last, from a machine-learned potential, ±0.4 kJ/mol)

**C1CC[C@@H]2[C@@H]3CCCC[C@H]3CCCC[C@@H]2OC1**

conformer  shape                                       relative energy (kJ/mol)
1          C4 on C5 equatorial; C11 on C10 equatorial  0.0
2          differs in other angles                     14.2
3          differs in other angles                     26.6
4          differs in other angles                     33.5

**C1CC[C@@H]2[C@@H]3CCCC[C@H]3CCCC[C@H]2OC1**

conformer  shape                                       relative energy (kJ/mol)
1          C4 on C5 equatorial; C11 on C10 equatorial  0.0
2          C4 on C5 equatorial; C11 on C10 equatorial  10.0
3          C4 on C5 equatorial; C11 on C10 equatorial  12.6
4          differs in other angles                     14.5
5          differs in other angles                     26.8

**OCc1cccc(Br)n1**

conformer  shape                                                               relative energy (kJ/mol)
1          H10-O1-C2-C3 0°; O1-C2-C3-C4 -180°; hydrogen bond O1-H···N9 1.99 Å  0.0
2          H10-O1-C2-C3 180°; O1-C2-C3-C4 0°                                   5.4
3          H10-O1-C2-C3 64°; O1-C2-C3-C4 68°                                   9.2

**OB(O)c1ccc(C2CCC2)cc1**

conformer  shape                                                                   relative energy (kJ/mol)
1          H14-O1-B2-O3 180°; O1-B2-O3-H15 0°; O1-B2-C4-C5 -1°; C6-C7-C8-C9 54°    0.0
2          H14-O1-B2-O3 179°; O1-B2-O3-H15 0°; O1-B2-C4-C5 178°; C6-C7-C8-C9 141°  0.3
3          H14-O1-B2-O3 0°; O1-B2-O3-H15 0°; O1-B2-C4-C5 0°; C6-C7-C8-C9 144°      9.3